Calculated geometry and vibrations of C[Si](C)(C)[P@H]Cc1cccs1, C8H15PSSi (isolated molecules, Å, at the energy minimum)

26
C[Si](C)(C)[P@H]Cc1cccs1
C 1.510 -0.409 -1.097
H -0.286 2.724 -2.849
P -0.042 2.073 0.569
H -1.708 -0.816 -0.924
C 0.328 -2.530 2.216
S 1.278 -0.213 2.715
Si 0.121 0.821 -1.303
H 2.327 -2.377 3.120
C -1.477 -0.073 -1.688
C -0.663 -1.595 1.806
H -1.314 1.509 2.564
C -0.296 -0.293 2.017
C -1.060 0.942 1.667
H -2.314 0.622 -1.755
H -1.991 0.649 1.183
H -1.615 -1.869 1.375
C 1.434 -1.919 2.731
H 1.429 2.587 -2.455
H 2.450 0.099 -0.877
H 0.699 1.475 -3.613
H -1.396 -0.595 -2.644
C 0.527 2.017 -2.681
H 1.308 -1.109 -0.285
H 1.643 -0.984 -2.016
H -1.114 2.863 0.085
H 0.222 -3.600 2.136

Harmonic vibrations (cm^-1): 48, 53, 63, 102, 121, 151, 161, 171, 177, 190, 209, 213, 227, 298, 315, 429, 490, 555, 581, 632, 641, 645, 684, 701, 707, 708, 728, 758, 761, 780, 825, 854, 857, 866, 866, 877, 890, 912, 1058, 1094, 1124, 1196, 1233, 1276, 1281, 1287, 1293, 1391, 1455, 1459, 1460, 1466, 1468, 1474, 1479, 1483, 1575, 2378, 3024, 3025, 3026, 3047, 3103, 3105, 3106, 3108, 3116, 3117, 3117, 3203, 3224, 3255
Zero-point energy: 543 kJ/mol
Entropy at 298.15 K (vibrations below 60 cm^-1 counted as 60): 509.5 J/(mol K)
Rotational constants (GHz): 1.213, 0.484, 0.450